Calculated positions (Å) and forces (eV/Å, ±0.009), distorted molecules. Atoms in the order of the SMILES, hydrogens last

C#CC[C@@H](C=C)C[C@H](C=C)CCl:

Energy above the relaxed shape: 0.502 eV

atom,x (Å),y (Å),z (Å),Fx (eV/Å),Fy (eV/Å),Fz (eV/Å)
C1,-1.374,-0.374,-4.144,-0.608,1.889,-4.523
C2,-1.236,-0.845,-3.082,0.216,-1.581,3.810
C3,-1.050,-1.375,-1.725,0.634,-0.532,-0.821
C4,-0.485,-0.339,-0.774,2.786,-0.590,1.001
C5,-1.379,0.768,-0.503,-2.641,1.667,0.261
C6,-1.206,2.052,-0.888,-0.828,-1.161,0.960
C7,-0.105,-1.056,0.580,0.378,2.341,-0.894
C8,0.600,-0.086,1.552,1.145,-1.602,-0.104
C9,1.969,0.368,1.032,-1.502,0.836,0.406
C10,2.285,1.670,0.901,-1.507,-1.183,0.438
C11,0.819,-0.782,2.899,0.959,-0.229,0.160
Cl12,-0.698,-1.259,3.701,-0.160,0.076,0.044
H13,-1.520,0.037,-5.142,0.165,-0.365,0.945
H14,-0.351,-2.233,-1.805,-0.262,0.448,0.166
H15,-1.970,-1.792,-1.327,-0.280,0.089,-0.015
H16,0.504,0.090,-1.162,-1.328,-0.625,0.123
H17,-2.371,0.527,0.008,1.341,0.134,-0.641
H18,-1.972,2.802,-0.681,0.407,-0.207,-0.116
H19,-0.286,2.320,-1.337,0.644,0.470,-0.552
H20,0.548,-1.865,0.377,0.624,-0.994,-0.234
H21,-0.986,-1.401,1.045,-1.073,-0.598,0.505
H22,-0.023,0.740,1.754,-0.676,1.202,-0.005
H23,2.642,-0.426,0.759,0.348,-0.072,-0.082
H24,1.560,2.459,1.136,0.447,-0.383,-0.079
H25,3.222,1.904,0.510,1.347,0.710,-0.484
H26,1.355,-0.109,3.589,-0.295,-0.351,-0.264
H27,1.403,-1.720,2.792,-0.279,0.615,-0.005

Bond to hydrogen, length, relaxed length, force on H away from its neighbour:
C1–H13 1.089 1.060 -1.026
C3–H14 1.110 1.090 -0.523
C3–H15 1.086 1.093 0.198
C4–H16 1.146 1.093 -1.422
C5–H17 1.142 1.087 -1.480
C6–H18 1.092 1.080 -0.450
C6–H19 1.058 1.082 0.913
C7–H20 1.059 1.096 1.189
C7–H21 1.054 1.092 1.315
C8–H22 1.054 1.091 1.340
C9–H23 1.076 1.087 0.292
C10–H24 1.097 1.081 -0.588
C10–H25 1.042 1.081 1.552
C11–H26 1.103 1.086 -0.523
C11–H27 1.110 1.088 -0.666

C#CCCC(=N)OC:

Energy above the relaxed shape: 1.177 eV

atom,x (Å),y (Å),z (Å),Fx (eV/Å),Fy (eV/Å),Fz (eV/Å)
C1,-1.145,2.579,-0.877,-1.611,1.704,0.306
C2,-0.169,1.883,-1.069,-0.598,0.585,0.353
C3,0.949,0.951,-1.243,-1.771,0.395,-2.280
C4,0.406,-0.487,-1.174,0.420,-0.196,-4.957
C5,-0.141,-0.892,0.076,-5.736,-2.241,2.483
N6,-1.419,-1.365,0.334,4.893,1.574,-0.557
O7,0.723,-0.755,1.068,1.701,0.875,-2.536
C8,0.290,-1.001,2.308,-1.761,-2.465,1.986
H9,-2.015,3.335,-0.703,2.264,-2.075,-0.476
H10,1.398,1.192,-2.267,-0.307,-0.675,1.490
H11,1.630,1.083,-0.469,1.478,0.352,1.153
H12,-0.371,-0.649,-2.050,1.418,0.366,1.875
H13,1.280,-1.109,-1.463,-0.513,-0.049,0.404
H14,-1.878,-1.432,-0.563,-0.154,0.158,-0.305
H15,-0.015,-2.074,2.407,-0.169,0.881,-0.024
H16,-0.507,-0.351,2.552,-1.167,0.394,0.328
H17,1.039,-0.851,3.016,1.612,0.420,0.757

Bond to hydrogen, length, relaxed length, force on H away from its neighbour:
C1–H9 1.166 1.062 -3.107
C3–H10 1.144 1.091 -1.597
C3–H11 1.039 1.090 1.872
C4–H12 1.182 1.088 -2.372
C4–H13 1.111 1.090 -0.481
N6–H14 1.010 1.013 0.330
C8–H15 1.120 1.087 -0.800
C8–H16 1.057 1.088 1.198
C8–H17 1.042 1.083 1.734

COC/C=C/OCC(F)F:

Energy above the relaxed shape: 1.301 eV

atom,x (Å),y (Å),z (Å),Fx (eV/Å),Fy (eV/Å),Fz (eV/Å)
C1,-0.822,1.971,-2.306,-0.276,1.364,1.345
O2,-0.787,0.659,-2.736,-0.328,0.047,-0.922
C3,-1.395,-0.247,-1.823,5.534,-2.863,-3.117
C4,-0.445,-0.485,-0.713,-2.398,0.608,3.770
C5,-0.822,-0.193,0.618,-1.286,-0.128,-5.225
O6,-0.072,-0.369,1.661,-1.824,0.156,2.492
C7,1.135,-0.928,1.515,3.639,1.451,-1.100
C8,1.767,-0.924,2.881,3.717,0.510,-2.882
F9,2.100,0.263,3.352,-0.708,1.419,0.261
F10,3.002,-1.553,2.792,-0.525,-0.446,-0.360
H11,-0.215,2.094,-1.387,0.064,0.115,-0.479
H12,-1.833,2.351,-1.984,0.444,-0.599,-0.554
H13,-0.464,2.633,-3.098,0.057,-0.296,0.154
H14,-1.516,-1.150,-2.502,0.050,0.688,1.168
H15,-2.276,0.078,-1.587,-5.215,1.905,1.856
H16,0.471,-0.947,-0.941,0.987,-0.330,-0.238
H17,-1.855,0.212,0.812,1.415,-0.388,0.051
H18,1.737,-0.253,0.819,-0.255,-0.869,0.797
H19,1.223,-1.928,1.107,-0.663,-0.391,-0.069
H20,1.227,-1.447,3.527,-2.431,-1.953,3.055

Bond to hydrogen, length, relaxed length, force on H away from its neighbour:
C1–H11 1.108 1.092 -0.349
C1–H12 1.127 1.094 -0.759
C1–H13 1.093 1.086 -0.272
C3–H14 1.136 1.090 -1.250
C3–H15 0.968 1.096 5.837
C4–H16 1.051 1.081 1.057
C5–H17 1.126 1.082 -1.428
C7–H18 1.141 1.091 -1.135
C7–H19 1.084 1.093 0.333
C8–H20 0.991 1.089 4.346